**Conformers, computed (gas phase, atoms numbered as in the SMILES, hydrogens last, ±0.1 kcal/mol)**

C=C/C=C(\C)C(=O)c1ccco1:

conformer: shape | relative energy (kcal/mol)
1: C1-C2-C3-C4 178°; C3-C4-C6-O7 155°; C4-C6-C8-C9 166° | 0.00
2: C1-C2-C3-C4 -179°; C3-C4-C6-O7 28°; C4-C6-C8-C9 -170° | 1.23
3: C1-C2-C3-C4 179°; C3-C4-C6-O7 -28°; C4-C6-C8-C9 -16° | 2.53
4: C1-C2-C3-C4 37°; C3-C4-C6-O7 -151°; C4-C6-C8-C9 -167° | 3.20
5: C1-C2-C3-C4 36°; C3-C4-C6-O7 153°; C4-C6-C8-C9 165° | 3.30

C=CCCO/C=C\c1ccc(C(F)(F)F)cc1:

1: C1-C2-C3-C4 108°; C2-C3-C4-O5 -60°; C3-C4-O5-C6 -75°; C4-O5-C6-C7 156°; C6-C7-C8-C9 -1° | 0.00
2: C1-C2-C3-C4 120°; C2-C3-C4-O5 63°; C3-C4-O5-C6 -180°; C4-O5-C6-C7 174°; C6-C7-C8-C9 4° | 0.08
3: C1-C2-C3-C4 -121°; C2-C3-C4-O5 -63°; C3-C4-O5-C6 -178°; C4-O5-C6-C7 -173°; C6-C7-C8-C9 175° | 0.11
4: C1-C2-C3-C4 -115°; C2-C3-C4-O5 -176°; C3-C4-O5-C6 -176°; C4-O5-C6-C7 -175°; C6-C7-C8-C9 178° | 0.20
5: C1-C2-C3-C4 117°; C2-C3-C4-O5 175°; C3-C4-O5-C6 173°; C4-O5-C6-C7 171°; C6-C7-C8-C9 -176° | 0.26

C=C[C@@H]1Cc2nc3nn(C(C)C)c(P(C)C)c3cc2S1:

1: C1-C2-C3-C4 -128°; N8-N9-C10-C11 65°; N9-C13-P14-C15 128° | 0.00
2: C1-C2-C3-C4 5°; N8-N9-C10-C11 64°; N9-C13-P14-C15 -128° | 0.32
3: C1-C2-C3-C4 -127°; N8-N9-C10-C11 59°; N9-C13-P14-C15 174° | 1.13
4: C1-C2-C3-C4 114°; N8-N9-C10-C11 -67°; N9-C13-P14-C15 129° | 1.43
5: C1-C2-C3-C4 -127°; N8-N9-C10-C11 -115°; N9-C13-P14-C15 128° | 2.17

C[Si](C)(C)c1cc(C=O)on1:

1: C1-Si2-C5-C6 -180°; C6-C7-C8-O9 0° | 0.00
2: C1-Si2-C5-C6 59°; C6-C7-C8-O9 -180° | 1.36

Cc1cccn1Cc1nc([C@@H](O)C(N)=O)cnc1C(F)F:

1: C5-N6-C7-C8 81°; N6-C7-C8-N9 28°; N9-C10-C11-O12 174°; C10-C11-O12-H31 125°; C10-C11-C13-N14 59°; hydrogen bond O12-H···O15 1.90 Å; hydrogen bond N14-H···N9 2.22 Å | 0.00
2: C5-N6-C7-C8 82°; N6-C7-C8-N9 24°; N9-C10-C11-O12 174°; C10-C11-O12-H31 124°; C10-C11-C13-N14 59°; hydrogen bond O12-H···O15 1.91 Å; hydrogen bond N14-H···N9 2.23 Å | 3.67
3: C5-N6-C7-C8 123°; N6-C7-C8-N9 121°; N9-C10-C11-O12 170°; C10-C11-O12-H31 126°; C10-C11-C13-N14 58°; hydrogen bond O12-H···O15 1.93 Å; hydrogen bond N14-H···N9 2.21 Å | 5.47

FC[C@@H]1CC[C@@H](c2ccccc2)C1:

1: F1-C2-C3-C4 -62°; C5-C6-C7-C8 64° | 0.00
2: F1-C2-C3-C4 -64°; C5-C6-C7-C8 -113° | 0.21
3: F1-C2-C3-C4 63°; C5-C6-C7-C8 -173° | 0.25
4: F1-C2-C3-C4 56°; C5-C6-C7-C8 104° | 0.42
5: F1-C2-C3-C4 60°; C5-C6-C7-C8 -163° | 0.43